## Bond dissociation enthalpies (computed, gas phase, 298.15 K, from a machine-learned potential, ±0.02 eV)

### CCOC(=O)NCO

bond	radicals formed	bond dissociation enthalpy (eV)
C-C	[CH3] + [CH2]OC(=O)NCO	3.923
C-O	[CH2]C + [O]C(=O)NCO	3.946
C-O	CC[O] + O=[C]NCO	4.384
C-N	CCO[C]=O + [NH]CO	4.453
C-N	CCOC([NH])=O + [CH2]O	4.269
C-O	[CH2]NC(=O)OCC + [OH]	4.053
C-H	[CH2]COC(=O)NCO + [H]	4.462
C-H	C[CH]OC(=O)NCO + [H]	4.248
N-H	CCOC(=O)[N]CO + [H]	4.728
C-H	CCOC(=O)N[CH]O + [H]	4.095
O-H	CCOC(=O)NC[O] + [H]	4.662

### COP(=O)(O)OCc1ccc(C#N)cc1

bond	radicals formed	bond dissociation enthalpy (eV)
C-O	[CH3] + N#Cc1ccc(COP([O])(=O)O)cc1	3.983
O-P	C[O] + N#Cc1ccc(CO[P](=O)O)cc1	4.908
O-P	CO[P](=O)OCc1ccc(C#N)cc1 + [OH]	5.396
O-P	CO[P](=O)O + N#Cc1ccc(C[O])cc1	4.905
C-O	COP([O])(=O)O + [CH2]c1ccc(C#N)cc1	3.428
C-C	[CH2]OP(=O)(O)OC + N#Cc1cc[c]cc1	4.490
C-C	COP(=O)(O)OCc1cc[c]cc1 + [C]#N	5.793
C-H	[CH2]OP(=O)(O)OCc1ccc(C#N)cc1 + [H]	4.355
O-H	COP([O])(=O)OCc1ccc(C#N)cc1 + [H]	5.000
C-H	COP(=O)(O)O[CH]c1ccc(C#N)cc1 + [H]	3.703
C-H	COP(=O)(O)OCc1[c]cc(C#N)cc1 + [H]	4.925
C-H	COP(=O)(O)OCc1c[c]c(C#N)cc1 + [H]	4.970